A relaxed molecule: calculated positions (bohr); atoms in the order of the SMILES, hydrogens last

# C#CCC(=O)CCC(=O)F

atom x y z
C1 -3.117 -2.747 5.019
C2 -2.037 -0.881 4.293
C3 -0.747 1.375 3.368
C4 -0.610 1.551 0.500
O5 -0.795 3.570 -0.547
C6 -0.172 -0.874 -0.948
C7 0.688 -0.356 -3.627
C8 3.268 0.802 -3.665
O9 4.674 1.118 -1.955
F10 3.933 1.473 -6.028
H11 -4.071 -4.382 5.686
H12 1.207 1.378 4.039
H13 -1.648 3.086 4.063
H14 -1.947 -1.926 -0.941
H15 1.191 -2.030 0.076
H16 -0.590 0.934 -4.591
H17 0.770 -2.086 -4.742

Double bonds: C4=O5, C8=O9
Triple bond: C1#C2

Angles: C1–C2–C3 179°, C2–C3–C4 114°, C3–C4–O5 121°, C3–C4–C6 117°, O5–C4–C6 122°, C4–C6–C7 112°, C6–C7–C8 111°, C7–C8–O9 128°, C7–C8–F10 111°, O9–C8–F10 121°